**Computed electron affinities of radicals (isolated molecules, 298.15 K, machine-learned potential, ±2 kJ/mol)**

radical: anion | electron affinity (kJ/mol)
NCOC(=O)[CH]O: NCOC(=O)[CH-]O | 120.2
N#C[C]1CCC1c1ccc(N)cc1: N#C[C-]1CCC1c1ccc(N)cc1 | 143.4
N#CC1CCC1c1ccc([NH])cc1: N#CC1CCC1c1ccc([NH-])cc1 | 185.4
C#CCNS(=O)(=O)[CH]Br: C#CCNS(=O)(=O)[CH-]Br | 248.2
NCOC(=O)C[O]: NCOC(=O)C[O-] | 260.4
CSC1=Nc2ccc(C)cc2[N]1: CSc1nc2ccc(C)cc2[n-]1 | 282.8
N#C[CH]C(=O)OCCl: N#C[CH-]C(=O)OCCl | 298.3
C#CC[N]S(=O)(=O)CBr: C#CC[N-]S(=O)(=O)CBr | 340.8
CS(=O)N1C(=O)[CH]C(=O)NC1=O: CS(=O)n1c(=O)[cH-]c(=O)[nH]c1=O | 358.7
[C]#CCNS(=O)(=O)CBr: [C-]#CCNS(=O)(=O)CBr | 364.1
N#CC1=C[N]c2cc(C#N)ccc21: N#Cc1ccc2c(C#N)c[n-]c2c1 | 370.5
CS(=O)N1C(=O)CC(=O)[N]C1=O: CS(=O)N1C(=O)CC(=O)[N-]C1=O | 440.1